# Electron affinities of radicals (calculated, gas phase, 298.15 K, ±0.5 kcal/mol)

radical: anion; electron affinity (kcal/mol)
- [O]C(=O)c1cnn[nH]1: O=C([O-])c1cnn[nH]1; 100.3
- [O]C(=O)c1cnncc1CCOC(F)(F)F: O=C([O-])c1cnncc1CCOC(F)(F)F; 103.4